Bonds broken and formed (computed, isolated molecules, 298.15 K, bond dissociation enthalpies in kJ/mol, ±3 kJ/mol)

O=c1cc(-c2ccc(Cl)cc2)[nH]c(=O)[nH]1 + C → CCl + O=c1cc(-c2ccccc2)[nH]c(=O)[nH]1
Broken: Cl-C in O=c1cc(-c2ccc(Cl)cc2)[nH]c(=O)[nH]1 404.6, C-H in C 438.0
Formed: Cl-C in CCl 349.7, C-H in O=c1cc(-c2ccccc2)[nH]c(=O)[nH]1 473.9
ΔH = 842.6 - 823.6 = 19.0 kJ/mol